## Calculated enthalpies of isomers (gas phase, 298.15 K, from a machine-learned potential, ±0.3 kcal/mol)

### C3H6BrNO2S

| isomer | enthalpy above the lowest of these (kcal/mol) |
| --- | --- |
| O=[N+]([O-])[C@@H](Br)CCS | 75.1 |
| CS(=O)(=O)[C@@H]1N[C@H]1Br | 47.6 |
| C[S@@](=O)/C(CBr)=N\O | 69.0 |
| O=C(NCBr)OCS | 0.0 |
| N[C@@H](S)C(=O)OCBr | 12.9 |
| C[S@@](=O)C/C(Br)=N/O | 66.5 |

### C5H7NO4

| isomer | enthalpy above the lowest of these (kcal/mol) |
| --- | --- |
| C=C(CO/C=C\O)[N+](=O)[O-] | 0.0 |
| C=C(CO/C=C/O)[N+](=O)[O-] | 4.0 |